Calculated proton affinities (isolated molecules, 298.15 K, ±3 kJ/mol)

Nc1ccc(CNC(=O)CC2CC2)cc1:

| ion formed | atom | proton affinity (kJ/mol) |
| --- | --- | --- |
| Nc1ccc(CNC(=[OH+])CC2CC2)cc1 | O | 936 |
| [NH3+]c1ccc(CNC(=O)CC2CC2)cc1 | N | 892 |

O=C(CB(O)O)NCS:

| ion formed | atom | proton affinity (kJ/mol) |
| --- | --- | --- |
| OB(O)CC(=[OH+])NCS | O | 881 |

O=C(CB(O)O)NCc1ccc([N+](=O)[O-])cc1:

| ion formed | atom | proton affinity (kJ/mol) |
| --- | --- | --- |
| O=[N+]([O-])c1ccc(CNC(=[OH+])CB(O)O)cc1 | O | 890 |